Conformers, computed (isolated molecules, atoms numbered as in the SMILES, hydrogens last, ±0.4 kJ/mol):

O=C1[C@@H](O)CC[C@H]1OC(F)(F)F:

| conformer | shape | ΔE (kJ/mol) |
| --- | --- | --- |
| 1 | C2-C3-O4-H14 -18°; C6-C7-O8-C9 -100°; C7-O8-C9-F10 -64°; hydrogen bond O4-H···O1 2.23 Å | 0.00 |
| 2 | C2-C3-O4-H14 -48°; C6-C7-O8-C9 -100°; C7-O8-C9-F10 56° | 1.44 |
| 3 | C2-C3-O4-H14 -26°; C6-C7-O8-C9 -167°; C7-O8-C9-F10 39°; hydrogen bond O4-H···O1 2.30 Å | 6.55 |
| 4 | C2-C3-O4-H14 -52°; C6-C7-O8-C9 44°; C7-O8-C9-F10 164° | 8.65 |
| 5 | C2-C3-O4-H14 -51°; C6-C7-O8-C9 -171°; C7-O8-C9-F10 137° | 9.64 |

O=C1[C@@H](O)CC[C@H]1Oc1ccccc1:

| conformer | shape | ΔE (kJ/mol) |
| --- | --- | --- |
| 1 | C2-C3-O4-H16 -19°; C6-C7-O8-C9 -158°; C7-O8-C9-C10 165°; hydrogen bond O4-H···O1 2.22 Å | 0.00 |
| 2 | C2-C3-O4-H16 -24°; C6-C7-O8-C9 -161°; C7-O8-C9-C10 -13°; hydrogen bond O4-H···O1 2.26 Å | 0.08 |
| 3 | C2-C3-O4-H16 -41°; C6-C7-O8-C9 -161°; C7-O8-C9-C10 -12° | 2.62 |
| 4 | C2-C3-O4-H16 -47°; C6-C7-O8-C9 -81°; C7-O8-C9-C10 -177° | 5.27 |
| 5 | C2-C3-O4-H16 -57°; C6-C7-O8-C9 67°; C7-O8-C9-C10 2° | 10.50 |

O=C1[C@@H](O)CC[C@@H]1c1ccc([N+](=O)[O-])cc1:

| conformer | shape | ΔE (kJ/mol) |
| --- | --- | --- |
| 1 | C2-C3-O4-H18 -27°; C6-C7-C8-C9 7°; C10-C11-N12-O13 0°; hydrogen bond O4-H···O1 2.28 Å | 0.00 |
| 2 | C2-C3-O4-H18 -26°; C6-C7-C8-C9 68°; C10-C11-N12-O13 179°; hydrogen bond O4-H···O1 2.27 Å | 2.62 |
| 3 | C2-C3-O4-H18 -57°; C6-C7-C8-C9 -5°; C10-C11-N12-O13 -1° | 8.80 |
| 4 | C2-C3-O4-H18 -55°; C6-C7-C8-C9 66°; C10-C11-N12-O13 180° | 12.39 |

O=C1[C@H](O)CC[C@@H]1c1ccc([N+](=O)[O-])cc1:

| conformer | shape | ΔE (kJ/mol) |
| --- | --- | --- |
| 1 | C2-C3-O4-H18 23°; C6-C7-C8-C9 -16°; C10-C11-N12-O13 179°; hydrogen bond O4-H···O1 2.25 Å | 0.00 |
| 2 | C2-C3-O4-H18 26°; C6-C7-C8-C9 -82°; C10-C11-N12-O13 1°; hydrogen bond O4-H···O1 2.24 Å | 2.00 |
| 3 | C2-C3-O4-H18 59°; C6-C7-C8-C9 111°; C10-C11-N12-O13 180° | 2.33 |
| 4 | C2-C3-O4-H18 56°; C6-C7-C8-C9 -66°; C10-C11-N12-O13 179° | 2.36 |
| 5 | C2-C3-O4-H18 54°; C6-C7-C8-C9 0°; C10-C11-N12-O13 -179° | 3.80 |